## Enthalpies of homolysis, computed (gas phase, 298.15 K, some bonds left out, from a machine-learned potential, ±2 kJ/mol)

### C=CCOS(=O)(=O)OC

bond,radicals formed,enthalpy of homolysis (kJ/mol)
C-C,[CH]=C + [CH2]OS(=O)(=O)OC,424.8
C-O,[CH2]C=C + COS([O])(=O)=O,310.0
O-S,C=CC[O] + CO[S](=O)=O,355.8
O-S,C=CCO[S](=O)=O + C[O],352.0
C-O,C=CCOS([O])(=O)=O + [CH3],366.9
C-H,[CH]=CCOS(=O)(=O)OC + [H],470.1
C-H,C=[C]COS(=O)(=O)OC + [H],459.7
C-H,C=C[CH]OS(=O)(=O)OC + [H],354.0
C-H,[CH2]OS(=O)(=O)OCC=C + [H],424.5

### O=C(Cc1nc(O)ncc1NO)C1Cc2scnc2C2CCCC12

bond,radicals formed,enthalpy of homolysis (kJ/mol)
C-C,O=[C]C1Cc2scnc2C2CCCC12 + [CH2]c1nc(O)ncc1NO,325.0
C-C,[CH2]C(=O)C1Cc2scnc2C2CCCC12 + ONc1[c]nc(O)nc1,411.1
C-O,O=C(Cc1n[c]ncc1NO)C1Cc2scnc2C2CCCC12 + [OH],491.5
C-N,O=C(Cc1[c]cnc(O)n1)C1Cc2scnc2C2CCCC12 + [NH]O,373.1
N-O,[NH]c1cnc(O)nc1CC(=O)C1Cc2scnc2C2CCCC12 + [OH],216.7
C-C,O=[C]Cc1nc(O)ncc1NO + [CH]1Cc2scnc2C2CCCC12,363.6
C-H,O=C([CH]c1nc(O)ncc1NO)C1Cc2scnc2C2CCCC12 + [H],364.9
O-H,[O]c1ncc(NO)c(CC(=O)C2Cc3scnc3C3CCCC23)n1 + [H],389.9
C-H,O=C(Cc1nc(O)n[c]c1NO)C1Cc2scnc2C2CCCC12 + [H],456.7
N-H,O=C(Cc1nc(O)ncc1[N]O)C1Cc2scnc2C2CCCC12 + [H],325.4
O-H,[O]Nc1cnc(O)nc1CC(=O)C1Cc2scnc2C2CCCC12 + [H],308.0
C-H,O=C(Cc1nc(O)ncc1NO)[C]1Cc2scnc2C2CCCC12 + [H],368.3
C-H,O=C(Cc1nc(O)ncc1NO)C1[CH]c2scnc2C2CCCC12 + [H],359.4
C-H,O=C(Cc1nc(O)ncc1NO)C1Cc2s[c]nc2C2CCCC12 + [H],463.4
C-H,O=C(Cc1nc(O)ncc1NO)C1Cc2scnc2[C]2CCCC21 + [H],359.1
C-H,O=C(Cc1nc(O)ncc1NO)C1Cc2scnc2C2[CH]CCC12 + [H],412.4
C-H,O=C(Cc1nc(O)ncc1NO)C1Cc2scnc2C2C[CH]CC12 + [H],406.5
C-H,O=C(Cc1nc(O)ncc1NO)C1Cc2scnc2C2CC[CH]C12 + [H],404.1
C-H,O=C(Cc1nc(O)ncc1NO)C1Cc2scnc2C2CCC[C]12 + [H],408.7

### CSCC(=O)OCC#N

bond,radicals formed,enthalpy of homolysis (kJ/mol)
C-S,[CH3] + N#CCOC(=O)C[S],317.0
C-S,C[S] + [CH2]C(=O)OCC#N,285.7
C-C,[CH2]SC + N#CCO[C]=O,363.9
C-O,CSC[C]=O + N#CC[O],417.0
C-O,CSCC([O])=O + [CH2]C#N,308.7
C-C,[CH2]OC(=O)CSC + [C]#N,478.3
C-H,[CH2]SCC(=O)OCC#N + [H],397.7
C-H,CS[CH]C(=O)OCC#N + [H],356.6
C-H,CSCC(=O)O[CH]C#N + [H],379.7

### CC(=O)COC(=O)CCO

bond,radicals formed,enthalpy of homolysis (kJ/mol)
C-C,[CH3] + O=[C]COC(=O)CCO,361.8
C-C,C[C]=O + [CH2]OC(=O)CCO,346.0
C-O,[CH2]C(C)=O + [O]C(=O)CCO,354.1
C-O,CC(=O)C[O] + O=[C]CCO,423.4
C-C,CC(=O)CO[C]=O + [CH2]CO,412.1
C-C,[CH2]C(=O)OCC(C)=O + [CH2]O,361.0
C-O,[CH2]CC(=O)OCC(C)=O + [OH],406.2
C-H,[CH2]C(=O)COC(=O)CCO + [H],405.5
C-H,CC(=O)[CH]OC(=O)CCO + [H],390.4
C-H,CC(=O)COC(=O)[CH]CO + [H],408.9
C-H,CC(=O)COC(=O)C[CH]O + [H],401.5
O-H,CC(=O)COC(=O)CC[O] + [H],452.6

### C#CC(=C)C=CSC

bond,radicals formed,enthalpy of homolysis (kJ/mol)
C-C,[C]#C + C=[C]C=CSC,524.6
C-C,C#C[C]=C + [CH]=CSC,448.4
C-S,[CH]=CC(=C)C#C + C[S],364.0
C-S,C#CC(=C)C=C[S] + [CH3],271.0
C-H,[C]#CC(=C)C=CSC + [H],545.4
C-H,[CH]=C(C#C)C=CSC + [H],475.6
C-H,C#CC(=C)[C]=CSC + [H],432.1
C-H,C#CC(=C)C=[C]SC + [H],440.4
C-H,C#CC(=C)C=CS[CH2] + [H],392.0

### O=CCC(=O)OO

bond,radicals formed,enthalpy of homolysis (kJ/mol)
C-C,[CH]=O + [CH2]C(=O)OO,322.1
C-O,O=[C]CC=O + [O]O,342.7
O-O,[O]C(=O)CC=O + [OH],195.4
C-H,O=[C]CC(=O)OO + [H],378.5
C-H,O=C[CH]C(=O)OO + [H],382.5
O-H,[O]OC(=O)CC=O + [H],405.2

### C#Cc1ccccc1C(Cc1cccc(S)n1)NN

bond,radicals formed,enthalpy of homolysis (kJ/mol)
C-C,[C]#C + NNC(Cc1cccc(S)n1)c1[c]cccc1,579.4
C-C,C#Cc1[c]cccc1 + NN[CH]Cc1cccc(S)n1,411.9
C-C,C#Cc1ccccc1[CH]NN + [CH2]c1cccc(S)n1,254.8
C-C,C#Cc1ccccc1C([CH2])NN + Sc1ccc[c]n1,419.8
C-S,C#Cc1ccccc1C(Cc1ccc[c]n1)NN + [SH],351.1
C-N,C#Cc1ccccc1[CH]Cc1cccc(S)n1 + [NH]N,233.3
N-N,C#Cc1ccccc1C([NH])Cc1cccc(S)n1 + [NH2],266.7
C-H,[C]#Cc1ccccc1C(Cc1cccc(S)n1)NN + [H],532.4
C-H,C#Cc1[c]cccc1C(Cc1cccc(S)n1)NN + [H],471.4
C-H,C#Cc1c[c]ccc1C(Cc1cccc(S)n1)NN + [H],465.9
C-H,C#Cc1cc[c]cc1C(Cc1cccc(S)n1)NN + [H],461.4
C-H,C#Cc1ccc[c]c1C(Cc1cccc(S)n1)NN + [H],467.8
C-H,C#Cc1ccccc1[C](Cc1cccc(S)n1)NN + [H],366.3
C-H,C#Cc1ccccc1C([CH]c1cccc(S)n1)NN + [H],375.7
C-H,C#Cc1ccccc1C(Cc1[c]ccc(S)n1)NN + [H],475.7
C-H,C#Cc1ccccc1C(Cc1c[c]cc(S)n1)NN + [H],463.8
C-H,C#Cc1ccccc1C(Cc1cc[c]c(S)n1)NN + [H],476.0
S-H,C#Cc1ccccc1C(Cc1cccc([S])n1)NN + [H],359.0
N-H,C#Cc1ccccc1C(Cc1cccc(S)n1)[N]N + [H],329.5
N-H,C#Cc1ccccc1C(Cc1cccc(S)n1)N[NH] + [H],336.4

### CCCNC(=O)COC

bond,radicals formed,enthalpy of homolysis (kJ/mol)
C-C,[CH3] + [CH2]CNC(=O)COC,377.8
C-C,[CH2]C + [CH2]NC(=O)COC,345.2
C-N,[CH2]CC + COCC([NH])=O,416.9
C-N,CCC[NH] + COC[C]=O,414.7
C-C,CCCN[C]=O + [CH2]OC,356.6
C-O,[CH2]C(=O)NCCC + C[O],347.4
C-O,CCCNC(=O)C[O] + [CH3],348.9
C-H,[CH2]CCNC(=O)COC + [H],424.3
C-H,C[CH]CNC(=O)COC + [H],415.9
C-H,CC[CH]NC(=O)COC + [H],389.6
N-H,CCC[N]C(=O)COC + [H],461.8
C-H,CCCNC(=O)[CH]OC + [H],374.6
C-H,[CH2]OCC(=O)NCCC + [H],405.9